Vibrations (calculated, isolated molecules, harmonic)

C[C@@]1(F)CCCC[C@@H](F)OC1, C8H14F2O

Harmonic vibrations (cm^-1): 82, 104, 168, 191, 223, 224, 262, 289, 344, 377, 391, 440, 462, 484, 511, 557, 636, 743, 787, 835, 893, 901, 930, 937, 975, 1018, 1018, 1037, 1064, 1086, 1124, 1172, 1182, 1204, 1234, 1260, 1284, 1294, 1324, 1338, 1352, 1385, 1396, 1398, 1405, 1417, 1429, 1440, 1484, 1487, 1493, 1495, 1497, 1509, 1520, 3025, 3030, 3047, 3050, 3053, 3068, 3077, 3079, 3088, 3105, 3106, 3120, 3128, 3137
Zero-point energy: 136.1 kcal/mol
Entropy at 298.15 K (vibrations below 60 cm^-1 counted as 60): 417.2 J/(mol K)
Rotational constants (GHz): 1.573, 0.867, 0.673

C[C@@]1(F)CCCCN1, C6H12FN

Harmonic vibrations (cm^-1): 144, 204, 229, 294, 313, 348, 432, 456, 495, 517, 601, 736, 747, 831, 854, 882, 919, 939, 1002, 1019, 1059, 1082, 1138, 1166, 1186, 1213, 1218, 1294, 1320, 1329, 1376, 1385, 1393, 1415, 1426, 1476, 1489, 1493, 1497, 1502, 1520, 1527, 3002, 3040, 3046, 3050, 3053, 3089, 3091, 3097, 3107, 3133, 3149, 3542
Zero-point energy: 112.7 kcal/mol
Entropy at 298.15 K (vibrations below 60 cm^-1 counted as 60): 352.8 J/(mol K)
Rotational constants (GHz): 3.234, 1.804, 1.565

C[C@@]1(F)CCCCSCS1, C7H13FS2

Harmonic vibrations (cm^-1): 107, 120, 171, 197, 214, 243, 247, 285, 308, 335, 374, 385, 411, 460, 570, 591, 648, 671, 753, 769, 802, 814, 876, 896, 937, 1019, 1026, 1056, 1102, 1118, 1134, 1165, 1200, 1205, 1220, 1240, 1288, 1309, 1332, 1363, 1394, 1412, 1418, 1426, 1471, 1484, 1490, 1497, 1503, 1517, 3028, 3043, 3045, 3047, 3053, 3080, 3080, 3088, 3098, 3125, 3128, 3145, 3150
Zero-point energy: 121.1 kcal/mol
Entropy at 298.15 K (vibrations below 60 cm^-1 counted as 60): 419.2 J/(mol K)
Rotational constants (GHz): 1.559, 0.793, 0.637

CC1(F)CCN(C(F)(F)F)CC1, C7H11F4N

Harmonic vibrations (cm^-1): 66, 67, 171, 176, 225, 234, 247, 295, 327, 400, 418, 431, 448, 456, 512, 580, 602, 603, 707, 741, 793, 812, 910, 934, 969, 1013, 1013, 1026, 1055, 1073, 1144, 1174, 1186, 1200, 1202, 1247, 1285, 1297, 1317, 1319, 1387, 1393, 1400, 1415, 1421, 1436, 1466, 1480, 1495, 1504, 1509, 1524, 3016, 3017, 3046, 3052, 3056, 3106, 3108, 3132, 3133, 3133, 3134
Zero-point energy: 115.8 kcal/mol
Entropy at 298.15 K (vibrations below 60 cm^-1 counted as 60): 428.6 J/(mol K)
Rotational constants (GHz): 2.087, 0.533, 0.510

C[C@@]1(F)CCNC1, C5H10FN

Harmonic vibrations (cm^-1): 31, 202, 234, 289, 355, 401, 445, 592, 602, 753, 827, 872, 910, 934, 952, 975, 1013, 1050, 1112, 1152, 1204, 1215, 1249, 1276, 1287, 1324, 1361, 1406, 1422, 1448, 1477, 1494, 1504, 1512, 1533, 3019, 3036, 3049, 3063, 3085, 3094, 3130, 3132, 3136, 3580
Zero-point energy: 94.0 kcal/mol
Entropy at 298.15 K (vibrations below 60 cm^-1 counted as 60): 344.5 J/(mol K)
Rotational constants (GHz): 4.236, 2.301, 2.162

C[C@@]1(F)CCc2c(/C=N/O)cccc2O1, C11H12FNO2

Harmonic vibrations (cm^-1): 60, 62, 116, 130, 160, 218, 227, 252, 265, 308, 328, 351, 363, 402, 405, 479, 502, 518, 522, 555, 606, 620, 669, 721, 730, 777, 804, 847, 907, 909, 920, 969, 971, 985, 986, 1013, 1046, 1062, 1101, 1133, 1179, 1211, 1212, 1243, 1248, 1277, 1290, 1294, 1305, 1336, 1380, 1403, 1429, 1447, 1470, 1487, 1493, 1495, 1498, 1517, 1626, 1649, 1674, 3057, 3063, 3065, 3113, 3113, 3120, 3152, 3155, 3184, 3200, 3214, 3841
Zero-point energy: 135.0 kcal/mol
Entropy at 298.15 K (vibrations below 60 cm^-1 counted as 60): 471.8 J/(mol K)
Rotational constants (GHz): 0.958, 0.436, 0.319